**Reaction enthalpies from bond strengths (calculated, gas phase, 298.15 K, bond dissociation enthalpies in kJ/mol, ±1.9 kJ/mol)**

CS(=O)CCCCl + C → CC(Cl)CCS(C)=O + [H][H]; broken C-H in CS(=O)CCCCl 409.0, C-H in C 438.0; formed C-C in CC(Cl)CCS(C)=O 372.4, H-H in [H][H] 435.4; ΔH 847.0 - 807.8 = 39.2 kJ/mol